Computed geometry and vibrations (gas phase, Å, at the energy minimum)

**CN[C@H]1[C@H](B(O)O)[C@@H](Cl)CS[C@@H]1NO, C6H14BClN2O3S**

28
CN[C@H]1[C@H](B(O)O)[C@@H](Cl)CS[C@@H]1NO
H 0.3808 3.7556 -0.2429
C -0.7968 0.5268 -0.7457
B -1.1396 -0.3766 -2.0073
C 0.0058 2.7810 0.0639
O 1.6536 0.2656 3.4650
O -0.0839 -0.7948 -2.7629
C 0.1932 -0.2825 0.1088
H 0.0244 -3.6505 0.3731
O -2.3945 -0.7197 -2.4106
C 0.5211 0.4269 1.4252
H -0.9153 -1.6433 1.1498
N -0.3919 -1.6118 0.2846
C -0.2567 1.8945 -1.1323
H -1.7009 0.6872 -0.1440
H -0.3934 0.5687 2.0065
Cl -1.4645 2.7241 -2.1915
H 2.3251 -0.3953 1.7622
H 1.1207 -0.3986 -0.4593
H 0.6419 1.7958 -1.7384
N 1.4139 -0.3949 2.2141
H -0.3750 -1.3036 -3.5227
H -0.9156 2.9299 0.6287
H 1.4167 -0.4098 4.1042
S 1.2798 2.0674 1.1236
C 0.5624 -2.7134 0.2426
H 1.0285 -2.7303 -0.7415
H 1.3424 -2.6491 1.0058
H -3.0823 -0.3493 -1.8589

Frequencies (harmonic, cm-1): 47, 54, 60, 91, 110, 115, 148, 162, 181, 197, 227, 260, 278, 288, 319, 324, 362, 392, 428, 436, 482, 489, 524, 560, 586, 664, 718, 752, 770, 793, 820, 915, 921, 992, 1005, 1023, 1038, 1043, 1079, 1097, 1131, 1145, 1154, 1162, 1175, 1183, 1209, 1219, 1258, 1274, 1300, 1316, 1365, 1366, 1376, 1383, 1398, 1441, 1455, 1472, 1488, 1496, 1501, 1532, 2995, 3014, 3039, 3051, 3054, 3090, 3101, 3123, 3123, 3453, 3526, 3832, 3854, 3900
Zero-point energy: 590.4 kJ/mol
Entropy at 298.15 K (vibrations below 60 cm^-1 counted as 60): 532.0 J/(mol K)
Rotational constants (GHz): 0.689, 0.430, 0.289

**CN[C@H]1[C@H](O)[C@H](F)C[C@H]1S(N)(=O)=O, C6H13FN2O3S**

26
CN[C@H]1[C@H](O)[C@H](F)C[C@H]1S(N)(=O)=O
N -2.5748 -0.6074 1.4427
H 0.9423 -1.2876 -1.1041
C 0.4098 0.2729 0.2787
H -1.3762 1.5344 0.0421
C 1.4797 -0.4624 2.3494
H 1.1503 0.2678 -3.0265
O 2.6369 -0.2781 -0.6659
S -2.1937 -0.6335 -0.1400
H 1.5079 0.5479 2.7556
C 1.2495 -0.2611 -0.8938
O -1.5508 -1.8831 -0.4145
H -1.1706 -0.0210 -2.4578
H 1.3488 -1.1528 3.1797
H -3.2071 0.1504 1.6582
H -1.0146 1.7203 -2.2925
C 0.8269 0.6215 -2.0510
C -0.9515 0.6260 -0.3808
H 2.4336 -0.6687 1.8618
F 1.4416 1.8693 -1.8509
C -0.6714 0.7688 -1.8969
O -3.3628 -0.2407 -0.8589
H -1.7192 -0.6032 1.9979
H 0.2356 -1.5444 1.1453
H 2.9456 0.6305 -0.7320
N 0.3283 -0.5831 1.4542
H 0.8560 1.2171 0.6000

Frequencies (harmonic, cm-1): 42, 90, 100, 138, 159, 182, 203, 231, 258, 268, 294, 353, 364, 394, 396, 424, 448, 478, 527, 561, 620, 685, 710, 747, 779, 840, 878, 891, 925, 953, 988, 1025, 1054, 1085, 1128, 1134, 1142, 1155, 1173, 1190, 1197, 1216, 1228, 1288, 1296, 1309, 1318, 1356, 1360, 1379, 1390, 1407, 1442, 1462, 1478, 1501, 1505, 1536, 1595, 3031, 3049, 3075, 3080, 3098, 3101, 3123, 3126, 3143, 3408, 3504, 3606, 3808
Zero-point energy: 558.8 kJ/mol
Entropy at 298.15 K (vibrations below 60 cm^-1 counted as 60): 470.2 J/(mol K)
Rotational constants (GHz): 1.036, 0.599, 0.444

**CN[C@H]1[C@H](O)[C@H](F)C[C@@H]1S(N)(=O)=O, C6H13FN2O3S**

26
CN[C@H]1[C@H](O)[C@H](F)C[C@@H]1S(N)(=O)=O
H 1.7280 -1.6584 -1.2236
H -0.7474 -3.4140 -0.0499
H -1.6234 2.3784 1.4775
O 2.0503 1.0353 -1.8017
O -2.8323 0.3958 -0.2623
C -1.5759 0.4884 0.3527
S 2.3110 0.3673 -0.5688
H 0.9520 -0.2653 1.2122
H -1.6475 -0.0477 1.3019
C 0.4082 1.8120 0.8076
C -0.7891 -2.3867 0.3043
H -2.8768 1.0937 -0.9233
O 3.3604 0.7986 0.2986
C -0.4140 -0.0798 -0.4731
H 0.7240 2.0012 1.8295
H -1.7870 -2.2032 0.7114
N 2.5834 -1.2076 -0.9003
H 2.9963 -1.6796 -0.1081
F -1.4119 2.6737 -0.4881
H -0.3848 0.4647 -1.4206
H -0.0651 -2.2890 1.1131
H 0.8700 2.5628 0.1679
C -1.1094 1.9078 0.6433
C 0.7881 0.3872 0.3530
N -0.4288 -1.4973 -0.7959
H -1.0783 -1.6383 -1.5572

Frequencies (harmonic, cm-1): 51, 65, 86, 102, 148, 189, 212, 240, 260, 285, 294, 304, 366, 385, 405, 434, 466, 508, 536, 562, 587, 614, 689, 725, 797, 816, 861, 885, 925, 961, 1010, 1020, 1062, 1084, 1112, 1138, 1145, 1156, 1172, 1196, 1211, 1223, 1233, 1279, 1293, 1315, 1328, 1344, 1362, 1389, 1415, 1438, 1442, 1463, 1478, 1502, 1506, 1536, 1616, 3016, 3052, 3062, 3075, 3084, 3090, 3115, 3128, 3145, 3421, 3545, 3604, 3806
Zero-point energy: 558.4 kJ/mol
Entropy at 298.15 K (vibrations below 60 cm^-1 counted as 60): 477.0 J/(mol K)
Rotational constants (GHz): 1.031, 0.584, 0.439

**CN[C@H]1[C@@H](O)[C@H](F)C[C@H]1S(N)(=O)=O, C6H13FN2O3S**

26
CN[C@H]1[C@@H](O)[C@H](F)C[C@H]1S(N)(=O)=O
H -0.4554 0.6555 -1.6066
C -0.3004 0.0357 -0.7144
O 1.8911 1.0762 2.4441
F -3.0283 1.7158 0.5408
H -2.4662 -0.1321 -0.8599
S 1.2222 0.1073 1.6394
C -1.9028 0.9791 0.8885
C -0.6636 1.8681 0.7938
C -1.7011 -0.1906 -0.0882
H -0.3119 -1.9569 -0.9890
H 0.2463 -0.9148 -3.1965
H -0.4111 2.3589 1.7303
H -0.8627 2.6389 0.0483
N 0.3612 -1.2058 -1.0799
N 2.3565 -0.8666 1.0050
O 0.2124 -0.7343 2.2175
H 3.1990 -0.3587 0.7752
H 1.9500 -1.3839 0.2227
H 1.3762 -2.1611 -2.6359
H -2.0667 0.5951 1.8926
H -1.2365 -1.5031 1.2454
O -1.8492 -1.4616 0.4979
H 1.2589 1.5196 -0.2006
C 0.9584 -1.1826 -2.4090
C 0.4514 0.9595 0.2712
H 1.7724 -0.4576 -2.4331

Frequencies (harmonic, cm-1): 43, 62, 88, 142, 191, 199, 209, 235, 272, 310, 314, 330, 376, 387, 469, 482, 487, 521, 541, 568, 639, 661, 680, 759, 821, 850, 861, 897, 906, 969, 1008, 1034, 1073, 1076, 1118, 1134, 1142, 1158, 1176, 1185, 1196, 1218, 1238, 1254, 1287, 1310, 1331, 1339, 1368, 1386, 1397, 1414, 1465, 1474, 1482, 1494, 1507, 1526, 1599, 2983, 2998, 3067, 3075, 3087, 3099, 3112, 3125, 3138, 3373, 3520, 3604, 3710
Zero-point energy: 559.5 kJ/mol
Entropy at 298.15 K (vibrations below 60 cm^-1 counted as 60): 466.9 J/(mol K)
Rotational constants (GHz): 0.880, 0.682, 0.500

**CN[C@H]1[C@@H](O)[C@H](F)C[C@@H]1S(N)(=O)=O, C6H13FN2O3S**

26
CN[C@H]1[C@@H](O)[C@H](F)C[C@@H]1S(N)(=O)=O
H -2.3527 1.2139 1.8766
C 1.0058 1.4460 -1.3077
N 0.6363 -1.6059 0.7169
N -2.2831 1.3638 0.8816
C 1.5961 0.2769 -0.5410
H -1.0854 1.8711 -1.5351
H 2.5105 -1.3302 1.6115
C 1.5155 -1.6833 1.8790
H -0.8038 -1.0855 -1.2795
C -0.7430 -0.1470 -0.7258
H 1.6021 -2.7198 2.1947
H 1.6118 1.7275 -2.1653
H -0.4805 0.7035 -2.7046
O -3.3114 0.0869 -0.9818
C -0.4161 1.0237 -1.6690
O -2.3884 -1.1121 1.0046
H 2.4396 0.5947 0.0760
O 1.9771 -0.7047 -1.4777
S -2.3302 -0.0470 0.0463
H 1.1572 -1.0855 2.7242
H 0.2340 0.4538 1.1156
H -2.9566 2.0287 0.5326
H 1.7593 -1.5492 -1.0545
F 0.9554 2.5396 -0.4452
C 0.4099 -0.2400 0.2823
H -0.2593 -2.0201 0.9453

Frequencies (harmonic, cm-1): 40, 67, 88, 99, 156, 184, 195, 207, 216, 262, 294, 312, 335, 404, 418, 455, 477, 498, 539, 577, 597, 606, 665, 773, 798, 850, 868, 925, 935, 979, 1012, 1030, 1064, 1080, 1084, 1118, 1125, 1149, 1164, 1184, 1203, 1204, 1248, 1272, 1305, 1319, 1324, 1362, 1363, 1379, 1390, 1400, 1449, 1465, 1474, 1499, 1510, 1532, 1594, 2988, 2996, 3053, 3079, 3088, 3093, 3119, 3136, 3149, 3523, 3549, 3663, 3668
Zero-point energy: 557.6 kJ/mol
Entropy at 298.15 K (vibrations below 60 cm^-1 counted as 60): 479.5 J/(mol K)
Rotational constants (GHz): 0.939, 0.613, 0.469

**CN[C@H]1[C@H](O)[C@H]1C=O, C5H9NO2**

17
CN[C@H]1[C@H](O)[C@H]1C=O
C -0.0632 1.7716 1.3217
H -0.8266 1.6101 2.0817
C -0.7630 -0.1280 0.0607
C 1.7632 -0.6014 -0.2192
H 0.1241 1.4956 -0.6838
H -2.2781 -1.6929 -1.6573
H -0.1878 -0.4540 -2.0215
O -1.4286 -2.0364 -1.3718
H 0.1193 2.8402 1.2430
H -1.5184 -0.4600 0.7607
C 0.4285 -1.1659 -0.0463
H 0.8593 1.2789 1.6536
H 0.3258 -2.0645 0.5429
O 2.0086 0.3258 -0.9708
N -0.5428 1.2672 0.0434
H 2.5619 -1.0341 0.4041
C -0.5824 -0.9521 -1.1412

Frequencies (harmonic, cm-1): 116, 159, 181, 210, 228, 250, 280, 329, 390, 447, 523, 669, 746, 807, 877, 935, 1012, 1028, 1062, 1077, 1097, 1137, 1161, 1169, 1216, 1261, 1308, 1334, 1372, 1423, 1458, 1482, 1500, 1513, 1556, 1724, 2962, 2979, 3082, 3126, 3136, 3172, 3204, 3524, 3833
Zero-point energy: 371.2 kJ/mol
Entropy at 298.15 K (vibrations below 60 cm^-1 counted as 60): 373.5 J/(mol K)
Rotational constants (GHz): 2.722, 1.779, 1.262